Enthalpies of isomers, calculated (isolated molecules, 298.15 K, ±1.1 kJ/mol)

C11H15NOSi

isomer: ΔH relative to the lowest isomer listed (kJ/mol)
C=C[C@H]([SiH3])N/C=C\Oc1ccccc1: 0
C=C[C@H]([SiH3])N/C=C/Oc1ccccc1: 11

C15H24N2S

N[C@H]1CCC[C@H]1CCC[C@@H]1CCCc2ncsc21: 0
N[C@H]1CCC[C@@H]1CCC[C@H]1CCCc2ncsc21: 2
N[C@H]1CCC[C@@H]1CCC[C@@H]1CCCc2ncsc21: 5
N[C@H]1CCC[C@H]1CCC[C@H]1CCCc2ncsc21: 5